Deprotonation enthalpies of CC(=O)NCC(N)CCN, computed (isolated molecules, 298.15 K, from a machine-learned potential, ±2 kJ/mol)

ion formed	atom	deprotonation enthalpy (kJ/mol)
CC(=O)[N-]CC(N)CCN	N	1493
CC(=O)NCC([NH-])CCN	N	1561
[CH2-]C(=O)NCC(N)CCN	C	1566